Calculated vibrations (isolated molecules, harmonic)

**CC(=O)c1c(N)cc(O)c(F)c1CNc1cncc(Cl)n1, C13H12ClFN4O2**

Frequencies (harmonic, cm-1): 13, 25, 42, 71, 80, 101, 134, 140, 176, 188, 214, 229, 238, 259, 287, 305, 324, 335, 358, 384, 412, 418, 440, 443, 455, 463, 476, 490, 536, 568, 590, 591, 610, 636, 660, 661, 684, 698, 737, 756, 767, 855, 858, 867, 918, 969, 981, 1012, 1020, 1027, 1046, 1092, 1112, 1136, 1170, 1181, 1197, 1213, 1227, 1253, 1294, 1297, 1337, 1358, 1383, 1390, 1417, 1433, 1479, 1482, 1489, 1496, 1523, 1534, 1537, 1582, 1624, 1630, 1651, 1679, 1719, 3055, 3070, 3128, 3137, 3156, 3168, 3196, 3221, 3570, 3619, 3693, 3813
Zero-point energy: 153.4 kcal/mol
Entropy at 298.15 K (vibrations below 60 cm^-1 counted as 60): 590.9 J/(mol K)
Rotational constants (GHz): 0.503, 0.144, 0.127

**Oc1cccc2ccc(-c3ccccc3)cc12, C16H12O**

Frequencies (harmonic, cm-1): 51, 56, 86, 148, 176, 224, 250, 272, 325, 358, 398, 412, 432, 474, 504, 524, 534, 551, 582, 591, 627, 683, 705, 710, 731, 749, 772, 802, 843, 858, 863, 879, 899, 918, 938, 973, 986, 990, 1005, 1016, 1039, 1059, 1062, 1099, 1102, 1166, 1173, 1180, 1201, 1207, 1253, 1266, 1301, 1307, 1317, 1352, 1382, 1412, 1425, 1468, 1486, 1509, 1538, 1553, 1621, 1631, 1646, 1654, 1683, 3169, 3174, 3177, 3181, 3185, 3190, 3194, 3197, 3204, 3207, 3208, 3843
Zero-point energy: 145.7 kcal/mol
Entropy at 298.15 K (vibrations below 60 cm^-1 counted as 60): 467.5 J/(mol K)
Rotational constants (GHz): 1.248, 0.256, 0.218

**CC(C)(C)c1cccc(CC[N+](=O)[O-])c1, C12H17NO2**

Frequencies (harmonic, cm-1): 21, 35, 49, 58, 115, 138, 172, 231, 235, 271, 304, 315, 326, 338, 359, 382, 388, 462, 471, 490, 530, 549, 621, 642, 695, 704, 722, 806, 814, 877, 895, 921, 923, 947, 956, 963, 985, 994, 1000, 1018, 1047, 1055, 1066, 1116, 1144, 1193, 1208, 1234, 1246, 1246, 1253, 1314, 1327, 1351, 1366, 1373, 1401, 1403, 1414, 1431, 1467, 1481, 1486, 1488, 1490, 1496, 1511, 1513, 1524, 1531, 1613, 1634, 1656, 3028, 3029, 3033, 3061, 3094, 3103, 3105, 3109, 3111, 3115, 3119, 3119, 3167, 3171, 3177, 3191, 3212
Zero-point energy: 171.2 kcal/mol
Entropy at 298.15 K (vibrations below 60 cm^-1 counted as 60): 508.8 J/(mol K)
Rotational constants (GHz): 0.911, 0.413, 0.344

**ONc1ccsc1, C4H5NOS**

Frequencies (harmonic, cm-1): 100, 211, 247, 342, 453, 462, 582, 621, 677, 682, 771, 840, 872, 885, 895, 989, 1051, 1096, 1192, 1256, 1380, 1412, 1460, 1499, 1616, 3214, 3256, 3278, 3504, 3830
Zero-point energy: 55.3 kcal/mol
Entropy at 298.15 K (vibrations below 60 cm^-1 counted as 60): 337.9 J/(mol K)
Rotational constants (GHz): 5.646, 1.541, 1.219